**Enthalpies of homolysis of ClC(CCBr)c1ccncc1 (calculated, isolated molecules, 298.15 K, machine-learned potential, ±0.5 kcal/mol)**

bond: radicals formed, enthalpy of homolysis (kcal/mol)
- C-Br: [CH2]CC(Cl)c1ccncc1 + [Br] (bromine atom), 71.7
- C-Cl: [Cl] (chlorine atom) + BrCC[CH]c1ccncc1, 73.2
- C-C: Cl[CH]c1ccncc1 + [CH2]CBr, 75.6
- C-H: Cl[C](CCBr)c1ccncc1 + [H] (hydrogen atom), 87.1
- C-C: [CH2]C(Cl)c1ccncc1 + [CH2]Br, 90.6
- C-H: ClC([CH]CBr)c1ccncc1 + [H] (hydrogen atom), 97.7
- C-H: ClC(C[CH]Br)c1ccncc1 + [H] (hydrogen atom), 99.0
- C-C: Cl[CH]CCBr + [c]1ccncc1, 100.1
- C-H: ClC(CCBr)c1c[c]ncc1 + [H] (hydrogen atom), 107.7
- C-H: ClC(CCBr)c1[c]cncc1 + [H] (hydrogen atom), 113.6